Computed conformers of COC(=O)[C@H]1C[C@@H]2CCN[C@H]2CS1 (gas phase, atoms numbered as in the SMILES, hydrogens last, from a machine-learned potential, ±0.004 eV):

conformer	shape	relative energy (eV)
1	C1-O2-C3-O4 -4°; O2-C3-C5-C6 142°; C3 on C5 axial; C8 on C7 equatorial; N10 on C11 equatorial	0.000
2	C1-O2-C3-O4 -3°; O2-C3-C5-C6 137°; C3 on C5 axial; C8 on C7 equatorial; N10 on C11 equatorial	0.008
3	C1-O2-C3-O4 2°; O2-C3-C5-C6 -71°; C3 on C5 axial; C8 on C7 equatorial; N10 on C11 equatorial	0.051
4	C1-O2-C3-O4 2°; O2-C3-C5-C6 -90°; C3 on C5 axial; C8 on C7 equatorial; N10 on C11 equatorial	0.073